Isomers, computed (isolated molecules, 298.15 K)

C6H11NO2S (±0.2 kcal/mol):

| isomer | enthalpy above the lowest of these (kcal/mol) |
| --- | --- |
| CS[C@H]1C[C@H](CN)C(=O)O1 | 0.0 |
| CS[C@H]1C[C@@H](CN)C(=O)O1 | 1.0 |

C6H15NS (±0.4 kcal/mol):

| isomer | enthalpy above the lowest of these (kcal/mol) |
| --- | --- |
| CC(C)C[C@H](S)CN | 0.0 |
| CC(C)CSCCN | 3.0 |
| CC(C)(C)CNCS | 3.4 |
| CSCNCC(C)C | 7.8 |
| CCCSCN(C)C | 14.8 |

C12H15NO4 (±0.7 kcal/mol):

| isomer | enthalpy above the lowest of these (kcal/mol) |
| --- | --- |
| COc1ccc(CNC(=O)CCC(=O)O)cc1 | 0.0 |
| O=[N+]([O-])c1ccc(COCOCC2CC2)cc1 | 116.1 |

C16H22 (±0.3 kcal/mol):

| isomer | enthalpy above the lowest of these (kcal/mol) |
| --- | --- |
| CC(C)(C)C/C=C/c1cccc(C2CC2)c1 | 0.0 |
| CC(C)(C)C/C=C\c1cccc(C2CC2)c1 | 2.0 |

C10H16N2O2SSi (±0.7 kcal/mol):

| isomer | enthalpy above the lowest of these (kcal/mol) |
| --- | --- |
| CC(=O)CSc1cn[nH]c1C(=O)[Si](C)(C)C | 0.0 |
| COC[Si@](C)(C#Cc1ncsn1)[C@@H](C)CO | 37.7 |

C9H14O4 (±0.2 kcal/mol):

| isomer | enthalpy above the lowest of these (kcal/mol) |
| --- | --- |
| CC(C)(C)COC(=O)/C=C/C(=O)O | 0.0 |
| CC(C)(C)COC(=O)/C=C\C(=O)O | 2.4 |

C13H16ClF3N4O (±0.9 kcal/mol):

| isomer | enthalpy above the lowest of these (kcal/mol) |
| --- | --- |
| FC(F)(F)O[C@H](c1cncnn1)[C@]12CCC[C@H]1NCC[C@@H]2Cl | 0.0 |
| COC[C@H](/N=C/c1cccnn1)[C@@]1(C(F)(F)F)NCC[C@@H]1Cl | 24.1 |

C9H12N2OS (±0.2 kcal/mol):

| isomer | enthalpy above the lowest of these (kcal/mol) |
| --- | --- |
| CN(/C=C/C(N)=O)Cc1cccs1 | 0.0 |
| CN(/C=C\C(N)=O)Cc1cccs1 | 4.8 |